## Electron affinities of radicals (computed, gas phase, 298.15 K, ±0.5 kcal/mol)

radical: anion; electron affinity (kcal/mol)
- [CH2]C(=O)NCC(C)Cl: [CH2-]C(=O)NCC(C)Cl; 40.3
- CC(=O)[N]CC(C)Cl: CC(=O)[N-]CC(C)Cl; 69.0